Bond lengths and angles, calculated (gas phase, atoms numbered as in the SMILES, hydrogens last)

CC(=O)CC(=O)N[C@H]1CCC[C@H]1S[C@]1(P(C)C)CC[C@H]1N:

bond: length (Å)
C1-C2: 1.503
C2=O3: 1.216
C2-C4: 1.512
C4-C5: 1.519
C5=O6: 1.226
C5-N7: 1.343
N7-C8: 1.445
C8-C9: 1.529
C9-C10: 1.531
C10-C11: 1.545
C11-C12: 1.550
C12-S13: 1.804
S13-C14: 1.829
C14-P15: 1.862
P15-C16: 1.846
P15-C17: 1.840
C14-C18: 1.550
C18-C19: 1.540
C19-C20: 1.538
C20-N21: 1.433
C12-C8: 1.542
C20-C14: 1.586

angle: value (degrees)
C1-C2-O3: 121.3
C1-C2-C4: 115.4
O3-C2-C4: 123.3
C2-C4-C5: 120.0
C4-C5-O6: 119.2
C4-C5-N7: 116.5
O6-C5-N7: 124.2
C5-N7-C8: 122.4
N7-C8-C9: 111.9
N7-C8-C12: 111.4
C9-C8-C12: 101.5
C8-C9-C10: 103.6
C9-C10-C11: 105.0
C10-C11-C12: 105.8

CC(=O)CC(=O)N[C@H]1CCC[C@H]1S[C@]1(P(C)C)CC[C@@H]1N:

bond: length (Å)
C1-C2: 1.500
C2=O3: 1.213
C2-C4: 1.520
C4-C5: 1.524
C5=O6: 1.224
C5-N7: 1.348
N7-C8: 1.442
C8-C9: 1.538
C9-C10: 1.544
C10-C11: 1.540
C11-C12: 1.529
C12-S13: 1.823
S13-C14: 1.828
C14-P15: 1.862
P15-C16: 1.843
P15-C17: 1.838
C14-C18: 1.553
C18-C19: 1.545
C19-C20: 1.541
C20-N21: 1.461
C12-C8: 1.534
C20-C14: 1.561

angle: value (degrees)
C1-C2-O3: 122.8
C1-C2-C4: 116.7
O3-C2-C4: 120.5
C2-C4-C5: 109.6
C4-C5-O6: 121.3
C4-C5-N7: 114.5
O6-C5-N7: 124.2
C5-N7-C8: 121.1
N7-C8-C9: 114.3
N7-C8-C12: 115.2
C9-C8-C12: 104.0
C8-C9-C10: 105.5
C9-C10-C11: 105.4
C10-C11-C12: 104.6